# Conformers (computed, isolated molecules, atoms numbered as in the SMILES, hydrogens last, ±0.1 kcal/mol)

## C[C@H]1CCC[C@H]2[C@@H]1CC[C@@H]2NN

| conformer | shape | energy above the lowest (kcal/mol) |
| --- | --- | --- |
| 1 | C9-C10-N11-N12 76°; C10-N11-N12-H31 -88°; C1 on C2 axial; C10 on C6 equatorial; C8 on C7 axial | 0.00 |
| 2 | C9-C10-N11-N12 -57°; C10-N11-N12-H31 32°; C1 on C2 equatorial; C10 on C6 axial; C8 on C7 equatorial | 0.66 |
| 3 | C9-C10-N11-N12 69°; C10-N11-N12-H31 -156°; C1 on C2 equatorial; C10 on C6 axial; C8 on C7 equatorial | 0.88 |
| 4 | C9-C10-N11-N12 -176°; C10-N11-N12-H31 89°; C1 on C2 axial; C10 on C6 equatorial; C8 on C7 axial | 1.46 |
| 5 | C9-C10-N11-N12 167°; C10-N11-N12-H31 -148°; C1 on C2 equatorial; C10 on C6 axial; C8 on C7 equatorial | 1.80 |

## C[C@H]1CCC[C@H]2C[C@](F)(COc3ncns3)C[C@H](S(C)(=O)=O)[C@@H]21

| conformer | shape | energy above the lowest (kcal/mol) |
| --- | --- | --- |
| 1 | C7-C8-C10-O11 53°; C8-C10-O11-C12 173°; C10-O11-C12-N13 0°; C17-C18-S19-C20 143°; C1 on C2 equatorial; C7 on C6 equatorial; C18 on C23 equatorial; C5 on C6 equatorial; F9 on C8 equatorial; C10 on C8 axial; S19 on C18 axial; C2 on C23 equatorial | 0.00 |
| 2 | C7-C8-C10-O11 -56°; C8-C10-O11-C12 -103°; C10-O11-C12-N13 -5°; C17-C18-S19-C20 72° | 1.62 |
| 3 | C7-C8-C10-O11 57°; C8-C10-O11-C12 -179°; C10-O11-C12-N13 2°; C17-C18-S19-C20 73° | 2.09 |
| 4 | C7-C8-C10-O11 59°; C8-C10-O11-C12 100°; C10-O11-C12-N13 10°; C17-C18-S19-C20 73° | 2.64 |

## C[C@H]1CCC[C@H]2C[C@H](Oc3nnns3)[C@H]21

| conformer | shape | energy above the lowest (kcal/mol) |
| --- | --- | --- |
| 1 | C7-C8-O9-C10 76°; C8-O9-C10-N11 0° | 0.00 |
| 2 | C7-C8-O9-C10 143°; C8-O9-C10-N11 -2° | 0.68 |
| 3 | C7-C8-O9-C10 -56°; C8-O9-C10-N11 2° | 2.30 |
| 4 | C7-C8-O9-C10 76°; C8-O9-C10-N11 -179° | 2.43 |
| 5 | C7-C8-O9-C10 75°; C8-O9-C10-N11 1° | 3.08 |

## C[C@H]1CCC[C@H]2C[C@H](Oc3nnns3)[C@@H]21

| conformer | shape | energy above the lowest (kcal/mol) |
| --- | --- | --- |
| 1 | C7-C8-O9-C10 174°; C8-O9-C10-N11 -4°; C1 on C2 equatorial; C7 on C6 equatorial; C8 on C15 equatorial | 0.00 |
| 2 | C7-C8-O9-C10 80°; C8-O9-C10-N11 0°; C1 on C2 equatorial; C7 on C6 equatorial; C8 on C15 equatorial | 0.12 |
| 3 | C7-C8-O9-C10 81°; C8-O9-C10-N11 -179°; C1 on C2 equatorial; C7 on C6 equatorial; C8 on C15 equatorial | 2.23 |
| 4 | C7-C8-O9-C10 -180°; C8-O9-C10-N11 -2° | 3.50 |
| 5 | C7-C8-O9-C10 81°; C8-O9-C10-N11 0° | 4.53 |

## C[C@H]1CCC[C@H]2C[C@@H](Oc3nnns3)[C@@H]21

| conformer | shape | energy above the lowest (kcal/mol) |
| --- | --- | --- |
| 1 | C7-C8-O9-C10 -167°; C8-O9-C10-N11 2°; C1 on C2 equatorial; C7 on C6 equatorial; C8 on C15 equatorial | 0.00 |
| 2 | C7-C8-O9-C10 -75°; C8-O9-C10-N11 -2°; C1 on C2 equatorial; C7 on C6 equatorial; C8 on C15 equatorial | 0.04 |
| 3 | C7-C8-O9-C10 -75°; C8-O9-C10-N11 -180°; C1 on C2 equatorial; C7 on C6 equatorial; C8 on C15 equatorial | 2.46 |
| 4 | C7-C8-O9-C10 -176°; C8-O9-C10-N11 3° | 3.97 |
| 5 | C7-C8-O9-C10 -75°; C8-O9-C10-N11 -2° | 4.54 |

## C[C@H]1CCC[C@H]2C[C@H]2C1

| conformer | shape | energy above the lowest (kcal/mol) |
| --- | --- | --- |
| 1 | differs in other angles | 0.00 |
| 2 | differs in other angles | 3.03 |
| 3 | differs in other angles | 3.83 |
| 4 | differs in other angles | 5.30 |
| 5 | differs in other angles | 5.49 |